**Computed conformers (isolated molecules, atoms numbered as in the SMILES, hydrogens last, machine-learned potential, ±0.4 kJ/mol)**

CCC[C@H](C)Br

conformer: shape | relative energy (kJ/mol)
1: C1-C2-C3-C4 178°; C2-C3-C4-C5 -173° | 0.00
2: C1-C2-C3-C4 57°; C2-C3-C4-C5 -179° | 0.62
3: C1-C2-C3-C4 -176°; C2-C3-C4-C5 -65° | 2.32
4: C1-C2-C3-C4 -60°; C2-C3-C4-C5 -61° | 3.88
5: C1-C2-C3-C4 95°; C2-C3-C4-C5 -61° | 10.96

CN(C)[C@H](Br)CC(C)(C)C

1: C1-N2-C4-Br5 65°; N2-C4-C6-C7 -65°; C4-C6-C7-C8 -166° | 0.00
2: C1-N2-C4-Br5 -66°; N2-C4-C6-C7 -141°; C4-C6-C7-C8 -60° | 5.48